## Conformers (calculated, isolated molecules, atoms numbered as in the SMILES, hydrogens last, from a machine-learned potential, ±0.1 kcal/mol)

### C=C/C=C(/OC(F)(F)F)C(=O)CCO

conformer: shape | relative energy (kcal/mol)
1: C1-C2-C3-C4 -180°; C3-C4-O5-C6 -84°; C4-O5-C6-F7 67°; C3-C4-C10-O11 12°; C4-C10-C12-C13 178°; hydrogen bond O14-H···O11 2.19 Å | 0.00
2: C1-C2-C3-C4 -180°; C3-C4-O5-C6 10°; C4-O5-C6-F7 175°; C3-C4-C10-O11 6°; C4-C10-C12-C13 178°; hydrogen bond O14-H···O11 2.19 Å | 1.04
3: C1-C2-C3-C4 -180°; C3-C4-O5-C6 -83°; C4-O5-C6-F7 -52°; C3-C4-C10-O11 11°; C4-C10-C12-C13 174° | 2.98
4: C1-C2-C3-C4 180°; C3-C4-O5-C6 9°; C4-O5-C6-F7 -66°; C3-C4-C10-O11 6°; C4-C10-C12-C13 179° | 3.40

### C=C/C=C(\OC(F)(F)F)C(=O)CCO

1: C1-C2-C3-C4 180°; C3-C4-O5-C6 92°; C4-O5-C6-F7 54°; C3-C4-C10-O11 -14°; C4-C10-C12-C13 -170°; hydrogen bond O14-H···O11 2.16 Å | 0.00
2: C1-C2-C3-C4 -180°; C3-C4-O5-C6 -97°; C4-O5-C6-F7 -170°; C3-C4-C10-O11 -171°; C4-C10-C12-C13 177°; hydrogen bond O14-H···O11 2.18 Å | 0.91
3: C1-C2-C3-C4 -180°; C3-C4-O5-C6 -113°; C4-O5-C6-F7 -124°; C3-C4-C10-O11 -176°; C4-C10-C12-C13 177°; hydrogen bond O14-H···O11 2.18 Å | 1.61
4: C1-C2-C3-C4 -180°; C3-C4-O5-C6 92°; C4-O5-C6-F7 -66°; C3-C4-C10-O11 -15°; C4-C10-C12-C13 -174° | 2.99
5: C1-C2-C3-C4 -180°; C3-C4-O5-C6 114°; C4-O5-C6-F7 -120°; C3-C4-C10-O11 177°; C4-C10-C12-C13 -178° | 3.87

### CO/C=C/C=C/C=C/CC#N

1: C1-O2-C3-C4 0°; C3-C4-C5-C6 180°; C5-C6-C7-C8 -180°; C7-C8-C9-C10 0° | 0.00
2: C1-O2-C3-C4 0°; C3-C4-C5-C6 -180°; C5-C6-C7-C8 -180°; C7-C8-C9-C10 -123° | 0.65
3: C1-O2-C3-C4 -173°; C3-C4-C5-C6 -179°; C5-C6-C7-C8 -179°; C7-C8-C9-C10 0° | 1.81
4: C1-O2-C3-C4 172°; C3-C4-C5-C6 180°; C5-C6-C7-C8 180°; C7-C8-C9-C10 121° | 2.58
5: C1-O2-C3-C4 -1°; C3-C4-C5-C6 -179°; C5-C6-C7-C8 31°; C7-C8-C9-C10 0° | 3.18

### O=C[C@@H](/C=C/B(O)O)C(F)(F)F

1: O1-C2-C3-C4 109°; C2-C3-C4-C5 -112°; C4-C5-B6-O7 -1°; C5-B6-O7-H17 -180°; C5-B6-O8-H18 0° | 0.00
2: O1-C2-C3-C4 110°; C2-C3-C4-C5 -112°; C4-C5-B6-O7 -2°; C5-B6-O7-H17 0°; C5-B6-O8-H18 180° | 0.88
3: O1-C2-C3-C4 116°; C2-C3-C4-C5 66°; C4-C5-B6-O7 1°; C5-B6-O7-H17 -180°; C5-B6-O8-H18 0° | 1.38

### O=C[C@@H](/C=C\B(O)O)C(F)(F)F

1: O1-C2-C3-C4 10°; C2-C3-C4-C5 -125°; C4-C5-B6-O7 -178°; C5-B6-O7-H17 0°; C5-B6-O8-H18 -180° | 0.00
2: O1-C2-C3-C4 110°; C2-C3-C4-C5 -120°; C4-C5-B6-O7 -5°; C5-B6-O7-H17 180°; C5-B6-O8-H18 -1° | 0.87
3: O1-C2-C3-C4 10°; C2-C3-C4-C5 -126°; C4-C5-B6-O7 -179°; C5-B6-O7-H17 -180°; C5-B6-O8-H18 180° | 2.67

### C1CC[C@@]23CCC[C@@H]2CCC[C@@H]3C1

1: C5 on C4 axial; C8 on C4 equatorial; C11 on C12 equatorial; C3 on C4 equatorial; C5 on C4 axial; C7 on C8 equatorial; C13 on C12 equatorial | 0.00
2: differs in other angles | 3.10
3: differs in other angles | 4.47